**Bond strengths, computed (gas phase, 298.15 K, some bonds left out, from a machine-learned potential, ±2 kJ/mol)**

O=CN1CCC(c2ccccc2)C1:

bond: radicals formed; bond dissociation enthalpy (kJ/mol)
- C-H: O=CN1CC[C](c2ccccc2)C1 + [H] (hydrogen atom); 358.5
- C-H: O=CN1[CH]C(c2ccccc2)CC1 + [H] (hydrogen atom); 380.8
- C-H: O=CN1[CH]CC(c2ccccc2)C1 + [H] (hydrogen atom); 384.5
- C-N: [CH]=O (formyl radical) + c1ccc(C2CC[N]C2)cc1; 385.2
- C-H: O=[C]N1CCC(c2ccccc2)C1 + [H] (hydrogen atom); 392.8
- C-H: O=CN1C[CH]C(c2ccccc2)C1 + [H] (hydrogen atom); 412.9
- C-C: O=CN1C[CH]CC1 + [c]1ccccc1 (phenyl radical); 424.0
- C-H: O=CN1CCC(c2[c]cccc2)C1 + [H] (hydrogen atom); 471.1
- C-H: O=CN1CCC(c2c[c]ccc2)C1 + [H] (hydrogen atom); 471.5
- C-H: O=CN1CCC(c2cc[c]cc2)C1 + [H] (hydrogen atom); 473.0

NCCC(=S)CCl:

- C-C: [CH2]N + [CH2]C(=S)CCl; 270.3
- C-Cl: [CH2]C(=S)CCN + [Cl] (chlorine atom); 271.7
- C-H: NCCC(=S)[CH]Cl + [H] (hydrogen atom); 332.5
- C-C: NCC[C]=S + [CH2]Cl; 342.3
- C-H: NC[CH]C(=S)CCl + [H] (hydrogen atom); 343.9
- C-N: [NH2] (amino radical) + [CH2]CC(=S)CCl; 363.6
- C-C: [CH2]CN + S=[C]CCl; 365.6
- C-H: N[CH]CC(=S)CCl + [H] (hydrogen atom); 368.6
- N-H: [NH]CCC(=S)CCl + [H] (hydrogen atom); 419.3

C#CC=CC(C=O)P(C)C:

- C-P: C#CC=C[CH]C=O + C[P]C; 220.7
- C-C: C#CC=C[CH]P(C)C + [CH]=O (formyl radical); 273.2
- C-P: C#CC=CC(C=O)[P]C + [CH3] (methyl radical); 312.6
- C-H: C#CC=C[C](C=O)P(C)C + [H] (hydrogen atom); 334.3
- C-H: C#CC=CC([C]=O)P(C)C + [H] (hydrogen atom); 376.7
- C-C: [CH]=CC#C + CP(C)[CH]C=O; 385.0
- C-H: C#CC=CC(C=O)P([CH2])C + [H] (hydrogen atom); 411.8
- C-H: C#C[C]=CC(C=O)P(C)C + [H] (hydrogen atom); 429.0
- C-H: C#CC=[C]C(C=O)P(C)C + [H] (hydrogen atom); 466.5
- C-H: [C]#CC=CC(C=O)P(C)C + [H] (hydrogen atom); 539.0
- C-C: [C]#C + [CH]=CC(C=O)P(C)C; 584.5

CC(C1CCCCNC1)n1cccn1:

- C-C: C[CH]n1cccn1 + [CH]1CCCCNC1; 336.9
- C-C: [CH3] (methyl radical) + [CH](C1CCCCNC1)n1cccn1; 352.4
- C-H: CC(C1[CH]NCCCC1)n1cccn1 + [H] (hydrogen atom); 377.6
- C-H: CC(C1CCC[CH]NC1)n1cccn1 + [H] (hydrogen atom); 380.0
- N-H: CC(C1CCCC[N]C1)n1cccn1 + [H] (hydrogen atom); 392.1
- C-H: C[C](C1CCCCNC1)n1cccn1 + [H] (hydrogen atom); 394.4
- C-H: CC([C]1CCCCNC1)n1cccn1 + [H] (hydrogen atom); 405.0
- C-H: CC(C1CC[CH]CNC1)n1cccn1 + [H] (hydrogen atom); 406.3
- C-H: CC(C1[CH]CCCNC1)n1cccn1 + [H] (hydrogen atom); 406.3
- C-N: C[CH]C1CCCCNC1 + C1=C[N]N=C1; 408.1
- C-H: CC(C1C[CH]CCNC1)n1cccn1 + [H] (hydrogen atom); 408.2
- C-H: [CH2]C(C1CCCCNC1)n1cccn1 + [H] (hydrogen atom); 428.0
- C-H: CC(C1CCCCNC1)n1cc[c]n1 + [H] (hydrogen atom); 489.7
- C-H: CC(C1CCCCNC1)n1[c]ccn1 + [H] (hydrogen atom); 499.5
- C-H: CC(C1CCCCNC1)n1c[c]cn1 + [H] (hydrogen atom); 503.4

O=CC1CCC(Cl)CC1:

- C-C: [CH]=O (formyl radical) + ClC1CC[CH]CC1; 345.2
- C-Cl: O=CC1CC[CH]CC1 + [Cl] (chlorine atom); 359.2
- C-H: O=C[C]1CCC(Cl)CC1 + [H] (hydrogen atom); 362.9
- C-H: O=[C]C1CCC(Cl)CC1 + [H] (hydrogen atom); 372.8
- C-H: O=CC1CC[C](Cl)CC1 + [H] (hydrogen atom); 404.2
- C-H: O=CC1C[CH]C(Cl)CC1 + [H] (hydrogen atom); 411.0
- C-H: O=CC1[CH]CC(Cl)CC1 + [H] (hydrogen atom); 416.0

COc1csc(C(=O)Nc2nnoc2S)n1:

- C-O: [CH3] (methyl radical) + [O]c1csc(C(=O)Nc2nnoc2S)n1; 265.5
- S-H: COc1csc(C(=O)Nc2nnoc2[S])n1 + [H] (hydrogen atom); 324.7
- C-H: [CH2]Oc1csc(C(=O)Nc2nnoc2S)n1 + [H] (hydrogen atom); 411.6
- C-O: C[O] (methoxy radical) + O=C(Nc1nnoc1S)c1n[c]cs1; 440.7
- C-C: COc1cs[c]n1 + O=[C]Nc1nnoc1S; 445.9
- C-H: COc1[c]sc(C(=O)Nc2nnoc2S)n1 + [H] (hydrogen atom); 499.1

COP(=O)(OC)OC1CCCC1C(N)=O:

- C-C: COP(=O)(OC)OC1[CH]CCC1 + N[C]=O; 376.1
- C-H: COP(=O)(OC)OC1CCC[C]1C(N)=O + [H] (hydrogen atom); 385.0
- C-O: [CH3] (methyl radical) + COP([O])(=O)OC1CCCC1C(N)=O; 385.6
- C-O: COP([O])(=O)OC + NC(=O)C1[CH]CCC1; 405.7
- C-H: COP(=O)(OC)O[C]1CCCC1C(N)=O + [H] (hydrogen atom); 409.9
- C-H: COP(=O)(OC)OC1C[CH]CC1C(N)=O + [H] (hydrogen atom); 414.6
- C-H: COP(=O)(OC)OC1CC[CH]C1C(N)=O + [H] (hydrogen atom); 415.6
- C-H: COP(=O)(OC)OC1[CH]CCC1C(N)=O + [H] (hydrogen atom); 417.9
- C-H: [CH2]OP(=O)(OC)OC1CCCC1C(N)=O + [H] (hydrogen atom); 419.7
- C-N: COP(=O)(OC)OC1CCCC1[C]=O + [NH2] (amino radical); 435.0
- O-P: C[O] (methoxy radical) + CO[P](=O)OC1CCCC1C(N)=O; 473.2
- N-H: COP(=O)(OC)OC1CCCC1C([NH])=O + [H] (hydrogen atom); 480.7
- O-P: CO[P](=O)OC + NC(=O)C1CCCC1[O]; 491.1

NCC(CO)CC1CC1:

- C-C: [CH2]N + OC[CH]CC1CC1; 351.8
- C-C: NC[CH]CO + [CH2]C1CC1; 365.0
- C-N: [NH2] (amino radical) + [CH2]C(CO)CC1CC1; 367.3
- C-C: NC[CH]CC1CC1 + [CH2]O; 371.2
- C-H: N[CH]C(CO)CC1CC1 + [H] (hydrogen atom); 390.8
- C-H: NCC([CH]O)CC1CC1 + [H] (hydrogen atom); 391.0
- C-H: NCC([CH]C1CC1)CO + [H] (hydrogen atom); 404.8
- C-O: [CH2]C(CN)CC1CC1 + [OH] (hydroxyl radical); 406.8
- C-C: [CH2]C(CN)CO + [CH]1CC1; 411.0
- C-H: NC[C](CO)CC1CC1 + [H] (hydrogen atom); 413.4
- N-H: [NH]CC(CO)CC1CC1 + [H] (hydrogen atom); 418.7
- C-H: NCC(CO)C[C]1CC1 + [H] (hydrogen atom); 443.1
- O-H: NCC(C[O])CC1CC1 + [H] (hydrogen atom); 448.5
- C-H: NCC(CO)CC1[CH]C1 + [H] (hydrogen atom); 454.8